**Bond dissociation enthalpies of CO[SiH2]C1CC1 (computed, gas phase, 298.15 K, ±1.8 kJ/mol)**

bond	radicals formed	bond dissociation enthalpy (kJ/mol)
C-O	methyl radical ([CH3]) + [O][SiH2]C1CC1	392.4
O-Si	methoxy radical (C[O]) + [SiH2]C1CC1	481.4
C-Si	CO[SiH2] + [CH]1CC1	414.8
C-H	[CH2]O[SiH2]C1CC1 + hydrogen atom ([H])	404.1
Si-H	CO[SiH]C1CC1 + hydrogen atom ([H])	391.3
C-H	CO[SiH2][C]1CC1 + hydrogen atom ([H])	430.6
C-H	CO[SiH2]C1[CH]C1 + hydrogen atom ([H])	450.3